Conformers, calculated (gas phase, atoms numbered as in the SMILES, hydrogens last, ±0.1 kcal/mol)

CC[C@H]1C[C@H](N)CO1

| conformer | shape | relative energy (kcal/mol) |
| --- | --- | --- |
| 1 | C1-C2-C3-C4 -179°; C4-C5-N6-H18 70° | 0.00 |
| 2 | C1-C2-C3-C4 179°; C4-C5-N6-H18 -60° | 0.12 |
| 3 | C1-C2-C3-C4 -179°; C4-C5-N6-H18 178° | 0.50 |
| 4 | C1-C2-C3-C4 -61°; C4-C5-N6-H18 -63° | 0.74 |
| 5 | C1-C2-C3-C4 -56°; C4-C5-N6-H18 -180° | 0.75 |

CC[C@H]1C[C@@H](N)CO1

| conformer | shape | relative energy (kcal/mol) |
| --- | --- | --- |
| 1 | C1-C2-C3-C4 -179°; C4-C5-N6-H18 178° | 0.00 |
| 2 | C1-C2-C3-C4 -61°; C4-C5-N6-H18 178° | 0.31 |
| 3 | C1-C2-C3-C4 -179°; C4-C5-N6-H18 -67° | 0.82 |
| 4 | C1-C2-C3-C4 65°; C4-C5-N6-H18 51° | 0.97 |
| 5 | C1-C2-C3-C4 66°; C4-C5-N6-H18 63° | 0.98 |

CO[C@H]1CC[C@H]1S

| conformer | shape | relative energy (kcal/mol) |
| --- | --- | --- |
| 1 | C1-O2-C3-C4 82°; C5-C6-S7-H17 67° | 0.00 |
| 2 | C1-O2-C3-C4 71°; C5-C6-S7-H17 146° | 0.23 |
| 3 | C1-O2-C3-C4 70°; C5-C6-S7-H17 -69° | 1.09 |
| 4 | C1-O2-C3-C4 82°; C5-C6-S7-H17 -92° | 1.79 |
| 5 | C1-O2-C3-C4 164°; C5-C6-S7-H17 -102° | 2.25 |

CN(C)/C=N/C(=O)Cc1ccc(Cl)cc1

| conformer | shape | relative energy (kcal/mol) |
| --- | --- | --- |
| 1 | C1-N2-C4-N5 -179°; C4-N5-C6-O7 11°; N5-C6-C8-C9 73°; C6-C8-C9-C10 82° | 0.00 |
| 2 | C1-N2-C4-N5 -1°; C4-N5-C6-O7 -15°; N5-C6-C8-C9 -74°; C6-C8-C9-C10 -80° | 0.01 |
| 3 | C1-N2-C4-N5 176°; C4-N5-C6-O7 -12°; N5-C6-C8-C9 -70°; C6-C8-C9-C10 -85° | 0.02 |
| 4 | C1-N2-C4-N5 175°; C4-N5-C6-O7 -12°; N5-C6-C8-C9 -77°; C6-C8-C9-C10 96° | 0.03 |
| 5 | C1-N2-C4-N5 0°; C4-N5-C6-O7 -6°; N5-C6-C8-C9 -69°; C6-C8-C9-C10 -81° | 0.05 |

CN(C)/C=N\C(=O)Cc1ccc(Cl)cc1

| conformer | shape | relative energy (kcal/mol) |
| --- | --- | --- |
| 1 | C1-N2-C4-N5 -4°; C4-N5-C6-O7 -38°; N5-C6-C8-C9 -82°; C6-C8-C9-C10 -89° | 0.00 |
| 2 | C1-N2-C4-N5 -4°; C4-N5-C6-O7 -37°; N5-C6-C8-C9 -86°; C6-C8-C9-C10 88° | 0.01 |
| 3 | C1-N2-C4-N5 -5°; C4-N5-C6-O7 -37°; N5-C6-C8-C9 -90°; C6-C8-C9-C10 -82° | 0.06 |

O=C(c1cccc2cn[nH]c12)[C@H]1CCCCN1

| conformer | shape | relative energy (kcal/mol) |
| --- | --- | --- |
| 1 | O1-C2-C3-C4 -180°; O1-C2-C12-C13 -94°; C2 on C12 equatorial; hydrogen bond N10-H···O1 2.21 Å | 0.00 |
| 2 | O1-C2-C3-C4 -176°; O1-C2-C12-C13 -17°; C2 on C12 equatorial; hydrogen bond N10-H···O1 2.22 Å | 0.97 |
| 3 | O1-C2-C3-C4 26°; O1-C2-C12-C13 -26°; C2 on C12 equatorial; hydrogen bond N10-H···N17 1.98 Å | 1.24 |
| 4 | O1-C2-C3-C4 -178°; O1-C2-C12-C13 -102°; C2 on C12 axial; hydrogen bond N10-H···O1 2.18 Å | 3.47 |
| 5 | O1-C2-C3-C4 -172°; O1-C2-C12-C13 106°; C2 on C12 equatorial; hydrogen bond N10-H···O1 2.16 Å | 4.40 |